Isomers (computed, isolated molecules, 298.15 K)

C10H6O2 (±0.5 kcal/mol)

| isomer | enthalpy above the lowest of these (kcal/mol) |
| --- | --- |
| C#Cc1ccc2cc(O)oc2c1 | 0.0 |
| C#Cc1cc2ccc(O)cc2o1 | 2.4 |
| C#Cc1ccc(C=O)cc1C=O | 4.2 |
| C#CC(=O)C(=O)c1ccccc1 | 11.1 |
| C#Cc1ccc(-c2ccco2)o1 | 23.7 |

C15H14S (±0.7 kcal/mol)

| isomer | enthalpy above the lowest of these (kcal/mol) |
| --- | --- |
| C=Cc1ccc(S)c(Cc2ccccc2)c1 | 0.0 |
| CS/C=C\c1cccc(-c2ccccc2)c1 | 0.2 |
| C=Cc1cc(S)ccc1Cc1ccccc1 | 2.1 |
| Sc1ccc(C2CC2)c(-c2ccccc2)c1 | 8.9 |
| C=C(C)/C=C/c1cccc(-c2cccs2)c1 | 10.2 |
| C=CC/C=C/c1cccc(-c2cccs2)c1 | 17.9 |

C7H13N (±0.4 kcal/mol)

| isomer | enthalpy above the lowest of these (kcal/mol) |
| --- | --- |
| CC(C)N1C=CCC1 | 0.0 |
| C=C[C@@H]1N[C@H]1C(C)C | 17.9 |
| CC[C@@H]1N[C@H]1C1CC1 | 25.5 |

C4H11FSi (±0.3 kcal/mol)

| isomer | enthalpy above the lowest of these (kcal/mol) |
| --- | --- |
| C[Si](C)(C)CF | 0.0 |
| FCCCC[SiH3] | 25.0 |

C17H34N2OSi (±0.3 kcal/mol)

| isomer | enthalpy above the lowest of these (kcal/mol) |
| --- | --- |
| CN(C)[C@@H]1CC[C@@H]2O[C@H]3CCNCC[C@@H]3[C@]2([Si](C)(C)C)C1 | 0.0 |
| CN(C)[C@@H]1CC[C@@H]2O[C@@H]3CCNCC[C@H]3[C@]2([Si](C)(C)C)C1 | 5.9 |
| CN(C)[C@@H]1CC[C@@H]2O[C@@H]3CCNCC[C@H]3[C@@]2([Si](C)(C)C)C1 | 12.8 |
| CN(C)[C@@H]1CC[C@@H]2O[C@@H]3CCNCC[C@@H]3[C@@]2([Si](C)(C)C)C1 | 15.4 |

C13H20N2OS (±0.3 kcal/mol)

| isomer | enthalpy above the lowest of these (kcal/mol) |
| --- | --- |
| Cn1nccc1O[C@@H]1CC[C@@H]2CCCS[C@H]2C1 | 0.0 |
| Cn1nccc1O[C@@H]1CC[C@H]2CCCS[C@@H]2C1 | 0.3 |
| Cn1nccc1O[C@@H]1CC[C@H]2CCCS[C@H]2C1 | 1.5 |
| Cn1nccc1O[C@@H]1CC[C@@H]2CCCS[C@@H]2C1 | 2.6 |

C8H17N3O (±0.2 kcal/mol)

| isomer | enthalpy above the lowest of these (kcal/mol) |
| --- | --- |
| CC(C)(CNN)C1(/C=N/O)CC1 | 0.0 |
| CC(C)(CNN)C1(/C=N\O)CC1 | 3.4 |

C12H19ClN4Si (±0.3 kcal/mol)

| isomer | enthalpy above the lowest of these (kcal/mol) |
| --- | --- |
| C[Si](C)(C)[C@]1(C#Cc2nn[nH]n2)CC[C@@H](Cl)CC1 | 0.0 |
| C[Si](C)(C)[C@]1(C#Cc2nn[nH]n2)CC[C@H](Cl)CC1 | 3.3 |